## Bond lengths and angles of c1cc2c(nn1)CCCCSC2 (computed, gas phase, atoms numbered as in the SMILES, hydrogens last)

| bond | length (Å) |
| --- | --- |
| C1:C2 | 1.390 |
| C2:C3 | 1.381 |
| C3:C4 | 1.405 |
| C4:N5 | 1.336 |
| N5:N6 | 1.330 |
| C4-C7 | 1.500 |
| C7-C8 | 1.532 |
| C8-C9 | 1.526 |
| C9-C10 | 1.536 |
| C10-S11 | 1.810 |
| S11-C12 | 1.814 |
| N6:C1 | 1.330 |
| C12-C3 | 1.500 |
| C1-H13 | 1.081 |
| C2-H14 | 1.082 |
| C7-H15 | 1.089 |
| C7-H16 | 1.089 |
| C8-H17 | 1.091 |
| C8-H18 | 1.093 |
| C9-H19 | 1.091 |
| C9-H20 | 1.091 |
| C10-H21 | 1.090 |
| C10-H22 | 1.092 |
| C12-H23 | 1.090 |
| C12-H24 | 1.088 |

| angle | value (degrees) |
| --- | --- |
| C2-C1-N6 | 123.4 |
| C1-C2-C3 | 118.2 |
| C2-C3-C4 | 116.1 |
| C2-C3-C12 | 120.8 |
| C4-C3-C12 | 123.2 |
| C3-C4-N5 | 122.7 |
| C3-C4-C7 | 122.9 |
| N5-C4-C7 | 114.4 |
| C4-N5-N6 | 120.8 |
| N5-N6-C1 | 118.8 |
| C4-C7-C8 | 111.7 |
| C7-C8-C9 | 114.7 |
| C8-C9-C10 | 114.3 |
| C9-C10-S11 | 116.6 |